Relaxed molecules, computed positions (Å). Atoms in the order of the SMILES, hydrogens last

**N#CC/C=C/C=C\C=C/Cl**

atom x y z
N1 1.637 -2.587 2.005
C2 1.609 -1.481 2.341
C3 1.551 -0.073 2.730
C4 0.824 0.784 1.731
C5 0.271 0.341 0.595
C6 -0.420 1.218 -0.329
C7 -1.003 0.847 -1.488
C8 -1.039 -0.500 -2.011
C9 -1.615 -0.868 -3.162
Cl10 -2.420 0.226 -4.224
H11 1.068 -0.008 3.707
H12 2.573 0.286 2.865
H13 0.763 1.835 1.986
H14 0.342 -0.713 0.357
H15 -0.464 2.265 -0.050
H16 -1.487 1.608 -2.085
H17 -0.571 -1.298 -1.451
H18 -1.618 -1.886 -3.515

Bonds of each atom but hydrogen, with their lengths:
N1: C2 1.156
C2: N1 1.156, C3 1.462
C3: C2 1.462, C4 1.504, H11 1.092, H12 1.092
C4: C3 1.504, C5 1.339, H13 1.083
C5: C4 1.339, C6 1.449, H14 1.083
C6: C5 1.449, C7 1.349, H15 1.084
C7: C6 1.349, C8 1.445, H16 1.082
C8: C7 1.445, C9 1.339, H17 1.081
C9: C8 1.339, Cl10 1.724, H18 1.077
Cl10: C9 1.724

**C=C[C@@H]1COC(=O)[C@@H]1C1CCC1**

atom x y z
C1 1.174 0.697 -2.634
C2 1.458 0.091 -1.483
C3 1.370 0.758 -0.145
C4 2.678 0.604 0.637
O5 2.589 -0.673 1.289
C6 1.286 -1.035 1.416
O7 0.955 -2.065 1.927
C8 0.403 0.042 0.812
C9 -0.881 -0.488 0.223
C10 -1.900 0.528 -0.340
C11 -3.025 -0.375 0.211
C12 -1.988 -0.999 1.171
H13 1.259 0.182 -3.580
H14 0.844 1.729 -2.656
H15 1.784 -0.945 -1.489
H16 1.110 1.808 -0.274
H17 2.785 1.380 1.397
H18 3.562 0.587 0.006
H19 0.162 0.730 1.631
H20 -0.664 -1.247 -0.530
H21 -1.850 1.469 0.212
H22 -1.872 0.737 -1.406
H23 -3.354 -1.095 -0.537
H24 -3.897 0.109 0.645
H25 -2.029 -2.066 1.369
H26 -1.958 -0.463 2.121

Bonds of each atom but hydrogen, with their lengths:
C1: C2 1.331, H13 1.080, H14 1.084
C2: C1 1.331, C3 1.498, H15 1.086
C3: C2 1.498, C4 1.532, C8 1.537, H16 1.089
C4: C3 1.532, O5 1.437, H17 1.091, H18 1.086
O5: C4 1.437, C6 1.358
C6: O5 1.358, O7 1.196, C8 1.518
O7: C6 1.196
C8: C3 1.537, C6 1.518, C9 1.509, H19 1.096
C9: C8 1.509, C10 1.545, C12 1.544, H20 1.091
C10: C9 1.545, C11 1.544, H21 1.092, H22 1.087
C11: C10 1.544, C12 1.545, H23 1.089, H24 1.088
C12: C9 1.544, C11 1.545, H25 1.086, H26 1.091